## Weakest bonds of unstable molecules (calculated, isolated molecules, 298.15 K, ±0.5 kcal/mol)

molecule,weakest bond,bond dissociation enthalpy (kcal/mol)
O=[N+]([O-])NCCCCBr,N-N,50.1
CC(CCCN)O[N+](=O)[O-],N-O,42.7
CC(O)CO[N+](=O)[O-],N-O,40.6
N#CC=CCOO,O-O,44.5